# Calculated isomers (isolated molecules, 298.15 K, ±0.016 eV)

## C3H5BN2O2

isomer	ΔH relative to the lowest isomer listed (eV)
OB(O)n1ccnc1	0.000
OB(O)n1cccn1	0.212
OB(O)c1ncc[nH]1	0.307
OB(O)c1c[nH]cn1	0.371
OB(O)c1cnc[nH]1	0.380
OB(O)c1cc[nH]n1	0.910
OB(O)c1ccn[nH]1	0.911
OB(O)c1cn[nH]c1	1.052
N#CCC(=N)B(O)O	1.265
N#CCBC[N+](=O)[O-]	6.997

## C5H9BO2S

isomer	ΔH relative to the lowest isomer listed (eV)
OB(O)[C@H]1CCC=C1S	0.000
OB(O)[C@H]1C[C@@H]1/C=C\S	0.938
C=CS[C@H](C=C)B(O)O	0.951
OB(O)C(=S)CC1CC1	0.992

## C7H13NO3S

isomer	ΔH relative to the lowest isomer listed (eV)
CS(=O)(=O)[C@H]1C[C@H](N)CCC1=O	0.000
CS(=O)(=O)[C@H]1C[C@@H](N)CCC1=O	0.110